# Computed bonds broken and formed (gas phase, 298.15 K, bond dissociation enthalpies in kcal/mol, from a machine-learned potential, ±0.5 kcal/mol)

N#CC1CCCC(C#N)C1 + [H][H] → C#N + N#CC1CCCCC1; broken C-C in N#CC1CCCC(C#N)C1 119.2, H-H in [H][H] 104.1; formed C-H in C#N 126.3, C-H in N#CC1CCCCC1 99.3; ΔH 223.3 - 225.6 = -2.3 kcal/mol